# Geometry, calculated (isolated molecules, Å, at the energy minimum)

## C/C(=C/c1cccs1)c1ccc(C)cc1, C14H14S

Rotational constants (GHz): 0.906, 0.339, 0.269

29
C/C(=C/c1cccs1)c1ccc(C)cc1
H 0.120 -2.781 2.394
H -0.163 -3.560 0.850
C 1.129 -1.405 -0.576
H 0.857 -2.370 -0.984
C -2.523 0.226 0.275
H -1.516 -3.312 1.959
S -3.960 0.993 0.848
H 4.065 0.923 -2.112
H -1.098 0.632 -1.297
C 2.622 0.504 -0.574
C 3.854 1.200 -1.081
H -4.574 3.040 -0.325
H 2.108 2.042 0.832
H -2.883 -1.587 1.390
H 2.837 -1.203 -1.854
C -0.597 -2.872 1.577
C -0.852 -1.530 0.951
C 1.838 1.073 0.431
H 4.724 0.930 -0.480
C -2.742 2.095 -1.099
H -2.482 2.778 -1.893
C 0.717 0.419 0.922
C -3.838 2.255 -0.298
C -1.991 0.936 -0.775
C 0.340 -0.828 0.419
H 0.113 0.881 1.692
C -2.095 -1.017 0.911
C 2.248 -0.743 -1.070
H 3.743 2.282 -1.032

## CO/C(C)=C\c1ccc(C(F)(F)F)cc1, C11H11F3O

Rotational constants (GHz): 1.676, 0.237, 0.216

26
CO/C(C)=C\c1ccc(C(F)(F)F)cc1
H -2.828 -2.873 0.202
H -0.251 2.763 -0.495
H -1.807 1.543 0.662
H -2.788 -2.877 1.983
C -1.279 0.603 0.579
C -2.181 -2.839 1.080
C 2.179 -0.208 -0.757
H -1.513 -3.693 1.064
H 1.934 3.067 -1.583
C 3.891 1.212 -1.889
C 0.430 1.926 -0.566
C 1.660 2.103 -1.180
C -3.307 -0.357 1.655
F 3.926 2.244 -2.741
C 0.947 -0.382 -0.142
C -1.942 -0.468 1.052
H 2.862 -1.042 -0.833
C 0.042 0.686 -0.039
H -4.042 -0.950 1.111
F 4.289 0.126 -2.564
O -1.343 -1.693 1.052
H -3.629 0.680 1.639
C 2.538 1.030 -1.278
F 4.832 1.449 -0.959
H 0.683 -1.345 0.259
H -3.303 -0.702 2.690

## CCc1coc(S(C)(=O)=O)n1, C6H9NO3S

Rotational constants (GHz): 2.145, 0.577, 0.516

20
CCc1coc(S(C)(=O)=O)n1
S -0.790 -2.328 -1.346
H 1.619 1.419 2.436
O -1.139 -2.245 -2.728
O 1.335 -0.718 -1.481
H -1.956 -2.095 0.681
C -2.233 -2.106 -0.368
N -0.265 0.094 -0.160
H 2.738 0.814 -1.299
H -2.854 -2.969 -0.599
C 0.732 1.966 2.118
H -0.089 2.835 0.325
H -2.724 -1.183 -0.658
C 0.121 -0.862 -0.934
C 0.782 2.249 0.619
H -0.141 1.365 2.362
O -0.049 -3.446 -0.855
C 1.765 0.486 -0.986
C 0.804 0.994 -0.182
H 1.665 2.838 0.372
H 0.680 2.894 2.684

## C[C@H](CN)OC(=O)CB(O)O, C5H12BNO4

Rotational constants (GHz): 1.778, 0.686, 0.615

23
C[C@H](CN)OC(=O)CB(O)O
H -2.028 -0.218 1.019
H -0.038 -1.230 -4.356
H -0.873 0.438 -1.569
H -0.552 -0.261 3.648
B 0.472 -0.632 -2.596
C -0.014 0.170 1.616
N -1.319 1.409 -0.065
C 1.664 -0.658 -1.538
O -0.723 -0.033 -2.417
C 1.353 0.145 -0.325
H 2.564 -0.265 -2.005
H -2.222 1.812 -0.278
O 0.574 -0.561 0.529
H 0.625 1.025 1.834
H 0.908 -1.086 3.092
H 1.839 -1.699 -1.266
C -1.389 0.650 1.187
H -0.658 2.172 0.023
O 0.719 -1.288 -3.769
C -0.089 -0.764 2.801
H -0.679 -1.645 2.553
O 1.682 1.290 -0.133
H -1.814 1.227 2.014

## C(=C/[C@H]1C[C@@H]1c1cccs1)/C1CCC1, C13H16S

Rotational constants (GHz): 1.095, 0.285, 0.248

30
C(=C/[C@H]1C[C@@H]1c1cccs1)/C1CCC1
H -1.009 1.495 2.216
C 1.246 2.277 0.853
H 4.084 1.723 0.127
H -4.513 -1.954 -1.836
H -2.946 0.422 1.417
H -3.392 -1.933 0.400
H 0.401 0.713 -0.442
C -2.215 -0.328 -0.497
C -3.436 -0.007 -1.397
H 1.830 2.669 0.034
H 5.693 -0.174 -0.742
C -0.962 1.016 1.243
H 0.893 3.012 1.561
C -2.061 0.403 0.787
H 1.438 0.764 2.440
H 4.704 -2.557 -0.254
C 4.748 -0.358 -0.255
C 0.340 1.108 0.561
S 2.735 -1.544 0.771
C 2.740 0.181 0.797
C -3.525 -1.509 -1.740
C 4.256 -1.608 -0.014
C -2.725 -1.793 -0.451
H -1.982 -2.586 -0.458
H -4.283 0.307 -0.786
C 3.877 0.666 0.211
C 1.605 0.922 1.382
H -1.305 -0.286 -1.095
H -3.295 0.706 -2.206
H -2.940 -1.746 -2.627

## C(=C\[C@H]1C[C@@H]1c1cccs1)/C1CCC1, C13H16S

Rotational constants (GHz): 2.189, 0.198, 0.190

30
C(=C\[C@H]1C[C@@H]1c1cccs1)/C1CCC1
H -2.754 -0.803 -3.143
C 0.936 -0.283 1.599
H 0.771 -1.373 4.277
H 3.377 1.957 5.261
C -1.389 -0.226 -4.751
C -0.329 -1.092 1.548
H -0.394 -1.856 0.788
H -0.684 1.423 -2.821
H -1.184 -1.070 -1.087
H -1.697 -1.044 -5.398
C 2.756 1.277 4.703
H 1.647 -0.481 0.807
C -0.213 -0.473 -3.783
C -0.963 0.373 -2.721
H -2.993 0.897 -3.592
H -0.225 1.772 -0.520
H -0.171 -1.518 -3.474
C 2.073 0.188 5.161
C 1.515 0.106 2.900
H -1.221 0.663 -5.357
C -0.365 0.344 1.123
C -0.498 0.745 -0.295
S 2.533 1.493 3.019
H -0.801 -1.341 2.486
C -0.892 -0.044 -1.297
C -2.262 0.094 -3.520
C 1.363 -0.483 4.126
H -0.800 1.029 1.840
H 0.783 -0.146 -4.074
H 2.079 -0.126 6.193